Relaxed molecules: calculated positions (Å); atoms in no particular order

atom x y z
C1 0.207 2.415 1.040
B2 0.895 2.338 -0.381
H3 0.217 -3.190 -2.962
H4 -1.828 -1.025 -2.421
O5 0.247 2.888 -1.442
C6 -0.500 -3.383 -2.164
C7 0.368 1.112 2.696
H8 0.707 -3.170 0.268
H9 2.439 1.383 0.267
C10 0.129 -1.204 0.894
C11 -1.297 -0.006 -0.615
H12 -1.473 -3.546 -2.626
C13 -0.544 -2.234 -1.197
C14 0.148 -2.280 0.010
H15 1.727 2.772 2.680
O16 0.472 0.464 3.701
C17 -0.589 -0.053 0.588
N18 1.113 2.147 2.182
H19 -1.863 0.880 -0.869
O20 2.106 1.747 -0.556
H21 -1.611 1.390 1.815
H22 -0.201 -4.303 -1.664
H23 0.723 2.749 -2.264
C24 -1.272 -1.081 -1.492
H25 -0.385 3.321 1.175
H26 0.660 -1.274 1.834
C27 -0.598 1.140 1.500

Bonds of each atom but hydrogen, with their lengths:
C1: B2 1.581, N18 1.482, H25 1.091, C27 1.576
B2: C1 1.581, O5 1.359, O20 1.359
O5: B2 1.359, H23 0.960
C6: H3 1.090, H12 1.089, C13 1.502, H22 1.089
C7: O16 1.200, N18 1.375, C27 1.538
C10: C14 1.393, C17 1.391, H26 1.082
C11: C17 1.397, H19 1.082, C24 1.388
C13: C6 1.502, C14 1.392, C24 1.395
C14: H8 1.082, C10 1.393, C13 1.392
O16: C7 1.200
C17: C10 1.391, C11 1.397, C27 1.502
N18: C1 1.482, C7 1.375, H15 1.008
O20: B2 1.359, H9 0.960
C24: H4 1.084, C11 1.388, C13 1.395
C27: C1 1.576, C7 1.538, C17 1.502, H21 1.090

Double bond: C7=O16
Aromatic bonds: C10:C14, C10:C17, C11:C17, C11:C24, C13:C14, C13:C24

SMILES: Cc1ccc([C@H]2C(=O)N[C@H]2B(O)O)cc1

Atoms in the order of the SMILES: C6, C13, C24, C11, C17, C27, C7, O16, N18, C1, B2, O5, O20, C10, C14


atom x y z
C1 -0.333 0.687 0.414
C2 -0.760 -0.340 -0.078
C3 -0.711 -1.622 -0.775
H4 0.984 2.310 0.623
H5 1.260 -0.624 -1.689
H6 -0.718 2.703 0.865
H7 -1.237 -1.598 -1.722
B8 0.820 -1.233 -0.770
H9 -1.026 -2.446 -0.145
C10 0.045 1.949 1.041
H11 0.172 1.823 2.114
H12 1.505 -1.609 0.125

Bonds of each atom but hydrogen, with their lengths:
C1: C2 1.216, C10 1.459
C2: C1 1.216, C3 1.460
C3: C2 1.460, H7 1.084, B8 1.580, H9 1.084
B8: C3 1.580, H5 1.187, H12 1.188
C10: C1 1.459, H4 1.089, H6 1.087, H11 1.088

Triple bond: C1#C2

SMILES: BCC#CC

Atoms in the order of the SMILES: B8, C3, C2, C1, C10


atom x y z
F1 0.365 0.014 -3.115
H2 0.390 1.482 0.520
H3 -0.885 -0.523 -1.652
H4 -1.442 -0.575 3.076
C5 -1.171 0.108 2.286
C6 1.094 0.064 -0.885
H7 2.329 0.769 -2.202
H8 -0.959 1.117 2.609
H9 -2.040 0.824 0.378
N10 1.867 -2.460 -0.955
C11 -0.369 -0.429 1.138
C12 1.535 -1.353 -0.929
O13 2.132 0.924 -1.273
C14 -0.092 0.196 -1.846
H15 -2.530 -0.874 0.827
C16 0.708 0.440 0.545
C17 -1.819 -0.069 0.943
F18 -0.595 1.445 -1.779
H19 -0.139 -1.486 1.176
H20 1.620 0.386 1.139

Bonds of each atom but hydrogen, with their lengths:
F1: C14 1.361
C5: H4 1.079, H8 1.080, C11 1.500, C17 1.502
C6: C12 1.485, O13 1.403, C14 1.532, C16 1.528
N10: C12 1.156
C11: C5 1.500, C16 1.506, C17 1.507, H19 1.082
C12: C6 1.485, N10 1.156
O13: C6 1.403, H7 0.962
C14: F1 1.361, H3 1.088, C6 1.532, F18 1.348
C16: H2 1.090, C6 1.528, C11 1.506, H20 1.090
C17: C5 1.502, H9 1.080, C11 1.507, H15 1.080
F18: C14 1.348

Triple bond: N10#C12

SMILES: N#C[C@](O)(CC1CC1)C(F)F

Atoms in the order of the SMILES: N10, C12, C6, O13, C16, C11, C5, C17, C14, F1, F18